Computed tautomers (isolated molecules, 298.15 K, ±0.4 kcal/mol)

{"tautomer_a": "CC(C#N)CC=CO", "tautomer_b": "CC(C#N)CCC=O", "delta_h_a_to_b_kcal_per_mol": -9.4, "delta_g_a_to_b_kcal_per_mol": -9.1, "b_at_equilibrium": ">99"}